Effects of one substituent (computed, gas phase)

Length of the C-C bond:

substituent: molecule; length of the C-C bond (Å)
tert-butyl: CC(C)(C)c1cccc(C(=O)OCCl)c1; 1.481
aminomethyl: NCc1cccc(C(=O)OCCl)c1; 1.481
ethyl: CCc1cccc(C(=O)OCCl)c1; 1.481
hydroxymethyl: O=C(OCCl)c1cccc(CO)c1; 1.481
isopropyl: CC(C)c1cccc(C(=O)OCCl)c1; 1.482
amino: Nc1cccc(C(=O)OCCl)c1; 1.482
carbamoyl: NC(=O)c1cccc(C(=O)OCCl)c1; 1.482
acetyl: CC(=O)c1cccc(C(=O)OCCl)c1; 1.482
methyl: Cc1cccc(C(=O)OCCl)c1; 1.482
acetoxy: CC(=O)Oc1cccc(C(=O)OCCl)c1; 1.482
vinyl: C=Cc1cccc(C(=O)OCCl)c1; 1.482
formyl: O=Cc1cccc(C(=O)OCCl)c1; 1.483
methoxycarbonyl: COC(=O)c1cccc(C(=O)OCCl)c1; 1.483
ethynyl: C#Cc1cccc(C(=O)OCCl)c1; 1.483
methylthio: CSc1cccc(C(=O)OCCl)c1; 1.483
mercapto: O=C(OCCl)c1cccc(S)c1; 1.484
fluoro: O=C(OCCl)c1cccc(F)c1; 1.484
chloro: O=C(OCCl)c1cccc(Cl)c1; 1.484
trifluoromethyl: O=C(OCCl)c1cccc(C(F)(F)F)c1; 1.485
nitro: O=C(OCCl)c1cccc([N+](=O)[O-])c1; 1.485

Length of the C=O bond:

substituent: molecule; length of the C=O bond (Å)
trifluoromethyl: O=C(Cc1ccncc1)SCC(F)(F)F; 1.203
4-methylphenyl: Cc1ccc(CSC(=O)Cc2ccncc2)cc1; 1.205
methylthio: CSCSC(=O)Cc1ccncc1; 1.206
carboxy: O=C(O)CSC(=O)Cc1ccncc1; 1.206
H: CSC(=O)Cc1ccncc1; 1.207
amino: NCSC(=O)Cc1ccncc1; 1.210